Computed enthalpies of isomers (isolated molecules, 298.15 K)

**C6H12N2 (±0.18 kcal/mol)**

isomer	ΔH relative to the lowest isomer listed (kcal/mol)
C1C[C@H]2NC[C@H]2CN1	0.0
C1C[C@H]2NC[C@@H]2CN1	7.4

**C9H8OS (±0.5 kcal/mol)**

isomer	ΔH relative to the lowest isomer listed (kcal/mol)
C=C/C=C(/C=O)c1cccs1	0.0
C#Cc1ccc(O)c(SC)c1	3.9
C#CCc1ccc(C(C)=O)s1	9.8
CC#CCC(=S)c1ccco1	29.3
C#CC[C@H]1O[C@@H]1c1cccs1	39.6